# Geometry (calculated, gas phase, Å, at the energy minimum)

14
C3H8S2Si
H -1.65 -0.54 1.59
C -1.28 -0.48 0.57
H -1.51 -1.42 0.05
H 3.28 -1.10 -1.23
H -3.61 0.54 -0.46
S 0.89 0.87 1.59
S 1.02 -1.13 -0.62
H -2.10 2.16 0.51
H 3.09 -0.74 0.51
H 2.75 0.52 -0.69
C 2.71 -0.55 -0.48
C 0.19 -0.21 0.58
H -1.59 1.15 -1.63
Si -2.19 0.93 -0.30
SMILES: CSC(=S)C[SiH3]

55
C18H32N2O2S
C 2.48 1.60 -2.14
H -4.78 0.38 4.06
H -2.80 -1.45 2.85
H 3.95 -2.84 -2.41
H -2.46 1.21 4.26
H -5.02 -1.21 3.38
H 0.58 2.50 -1.75
N -0.85 -0.19 4.12
H 4.99 0.84 -1.75
C 0.96 1.52 -2.05
H -0.67 -1.03 -1.98
H -0.40 0.09 4.98
O -2.03 1.11 -1.32
H 0.33 -1.61 -0.65
H -0.26 -1.36 2.03
H -5.27 1.47 2.04
C -1.48 -0.13 0.97
H 5.11 1.09 -3.48
H -4.10 0.82 -0.00
C 3.15 0.40 -2.79
H -2.65 1.42 1.89
O -0.71 2.32 0.41
H -0.46 1.43 2.77
H 2.76 2.50 -2.69
H 2.85 0.38 -3.84
H 0.91 0.42 3.24
C -4.57 -0.24 3.19
H -2.67 -0.33 5.09
S -1.02 1.10 -0.29
C 0.31 -0.95 -1.52
C -2.75 0.36 1.67
H -1.71 -1.04 0.40
C -0.15 0.40 2.99
H 2.88 1.73 -1.13
H 5.74 -1.19 -3.76
C 4.68 0.44 -2.72
H -4.08 -0.87 0.49
C 2.79 -0.98 -2.23
C 5.14 -1.03 -2.86
H 1.11 -1.07 -3.53
C 1.37 -1.42 -2.52
C -3.04 -0.39 2.98
H 3.54 -2.05 -3.93
C -5.13 0.39 1.90
C -2.27 0.13 4.19
C -4.04 0.16 0.86
H 1.32 -2.51 -2.56
C 0.51 0.48 -1.01
H -6.09 -0.02 1.61
H 5.76 -1.32 -2.01
H 2.97 -0.98 -1.14
C 3.85 -1.87 -2.89
H 0.52 1.28 -3.02
H 1.20 0.49 -0.17
N -0.31 -0.38 1.78
SMILES: O=S(=O)(C1CC[C@H]2CCC[C@@H]2CC1)[C@H]1NCNC[C@H]2CCC[C@@H]21

55
C18H32N2O2S
C 1.24 -1.48 -0.22
N 2.38 -0.76 -0.74
C 0.47 1.20 0.53
H -2.32 2.97 1.97
H 0.73 -5.26 -1.40
H -0.03 -3.35 1.78
H -1.79 5.62 0.58
C 1.53 -2.89 0.30
H 2.48 -4.25 -2.82
C -0.32 3.48 1.46
C -2.43 4.95 1.18
H 3.44 -0.27 -2.44
C 0.30 -3.67 0.80
H -4.19 3.35 -1.15
C 1.48 -5.18 -0.61
C -2.28 2.99 -0.15
H 1.19 -3.11 -2.53
H 2.15 -6.03 -0.71
O 1.54 -0.53 2.19
H -2.53 1.19 -1.27
H 1.76 -0.73 -2.70
H 0.46 -1.51 -0.99
C 2.21 -3.38 -2.22
C -3.81 4.77 0.50
H -0.35 0.40 -1.29
H -0.62 1.56 2.36
H 4.04 -2.48 -2.26
H 1.47 -5.31 1.55
H 0.24 3.92 0.63
H -2.29 0.91 0.44
H -3.98 5.54 -0.24
C -3.76 3.37 -0.15
H 3.26 -3.96 -0.46
H 1.48 1.41 0.19
H -0.54 -3.52 0.11
C -1.81 3.55 1.19
H -0.10 4.10 2.34
O -0.79 -0.94 1.41
C 2.67 -0.98 -2.15
N 3.10 -2.29 -2.58
H -0.05 -5.83 0.82
H -2.50 5.39 2.18
H -4.61 4.83 1.23
H -0.11 2.12 -1.31
H -4.31 2.64 0.45
C -0.48 1.30 -0.68
H 1.05 2.08 2.38
C 0.77 -5.12 0.74
S 0.56 -0.49 1.14
C 0.15 2.06 1.76
H 2.21 -2.77 1.14
C -1.96 1.53 -0.40
H 3.19 -0.92 -0.16
C 2.21 -3.83 -0.75
H -1.78 3.58 -0.94
SMILES: O=S(=O)(C1CC[C@H]2CCC[C@@H]2CC1)[C@H]1NCNC[C@@H]2CCC[C@@H]21

23
C8H11FO3
H 1.80 -0.57 0.57
H 0.36 0.16 -1.28
C -0.05 0.15 -0.27
H 1.04 -2.99 0.72
H 0.29 4.06 0.25
C -1.75 -1.60 -0.78
C 0.54 -2.27 0.08
C 1.18 3.52 0.57
C 0.74 -0.83 0.59
H 0.94 -2.35 -0.93
H -2.79 -1.89 -0.77
O -1.47 -3.43 0.72
H 0.39 -0.75 1.62
H 2.08 4.05 0.28
H -1.93 -0.10 0.72
C -0.93 -2.57 0.06
H 1.14 3.43 1.66
C -1.53 -0.18 -0.29
C 1.18 2.15 -0.04
H -2.07 0.52 -0.93
O 0.06 1.48 0.27
F -1.29 -1.68 -2.10
O 2.06 1.70 -0.73
SMILES: CC(=O)O[C@H]1CCC(=O)[C@H](F)C1

34
C10H17ClN2O4
H -2.20 -0.25 0.32
H -0.34 2.73 -3.77
H 1.76 2.99 -0.30
N 1.98 1.16 -0.60
H -0.38 -4.65 2.72
H -0.16 1.66 2.30
O 0.21 3.41 -1.21
O 2.34 2.34 0.13
O -0.19 -3.79 0.84
C -0.56 2.02 1.35
C 0.84 -0.96 -0.51
O 0.25 -2.18 2.35
C -1.18 -0.32 0.67
C -0.37 0.94 0.29
H 1.42 0.20 1.21
C -1.14 2.70 -3.04
H -0.06 2.94 1.08
H 0.07 -5.72 1.35
H -1.83 1.90 -3.30
C 0.22 -4.75 1.82
H -1.66 3.65 -3.07
H 1.27 -4.60 2.07
H 0.67 -0.77 -1.57
C -0.43 -1.55 0.13
N -0.85 1.39 -1.02
H -1.00 -2.10 -0.62
C 1.07 0.37 0.19
H -1.46 0.77 -1.52
C -0.52 2.54 -1.67
Cl 2.27 -2.02 -0.44
H -1.21 -0.38 1.76
H 2.85 0.65 -0.67
C -0.09 -2.52 1.24
H -1.62 2.22 1.48
SMILES: COC(=O)[C@H]1C[C@](C)(NC(C)=O)[C@H](NO)[C@H]1Cl

34
C10H17ClN2O4
O -2.18 2.15 2.16
O 3.33 1.12 1.44
O -3.03 1.47 0.20
Cl 0.50 2.87 0.17
H -1.12 0.78 -1.31
H -1.43 -0.85 -0.70
C 0.55 -2.65 -0.00
H 1.47 -4.48 0.56
H 4.13 0.59 1.48
H 1.47 -0.52 1.19
C -2.08 1.50 1.15
H -4.84 2.16 -0.37
H 2.24 0.10 -2.26
O -0.09 -2.36 1.00
C 1.18 0.32 -2.11
C -0.91 0.61 0.83
N 2.75 0.73 0.18
C 0.43 1.30 1.06
H 1.57 -4.18 -1.19
C 0.69 -0.29 -0.80
H 0.03 -4.66 -0.44
H 2.70 1.61 -0.32
H -3.87 3.33 0.58
C 1.40 0.28 0.46
C -4.17 2.29 0.48
N 0.94 -1.73 -0.91
C -0.81 0.04 -0.58
H 0.61 -0.10 -2.93
H 0.64 1.54 2.09
H -0.95 -0.21 1.55
H -4.65 1.97 1.40
C 0.94 -4.08 -0.30
H 1.53 -2.03 -1.67
H 1.05 1.39 -2.10
SMILES: COC(=O)[C@H]1C[C@](C)(NC(C)=O)[C@@H](NO)[C@H]1Cl